Heats of reaction (computed, gas phase, 298.15 K, from a machine-learned potential, ±0.6 kcal/mol)

reaction: ΔH (kcal/mol)
CCCC(C)(C)C + carbon dioxide, O=C=O -> CC(CC(C)(C)C)C(=O)O: 5.8
CNC(=O)C(C)CC(C)(C)C + water, O -> CC(CC(C)(C)C)C(=O)O + methylamine, CN: 6.6